Conformers (computed, gas phase, atoms numbered as in the SMILES, hydrogens last, ±0.4 kJ/mol):

CS[C@@H]1c2nncnc2[C@@H]1OC(C)C

conformer  shape                                                        relative energy (kJ/mol)
1          C1-S2-C3-C4 36°; C9-C10-O11-C12 174°; C10-O11-C12-C13 -84°   0.00
2          C1-S2-C3-C4 39°; C9-C10-O11-C12 102°; C10-O11-C12-C13 169°   3.36
3          C1-S2-C3-C4 -75°; C9-C10-O11-C12 174°; C10-O11-C12-C13 -83°  3.42
4          C1-S2-C3-C4 -71°; C9-C10-O11-C12 155°; C10-O11-C12-C13 66°   4.54
5          C1-S2-C3-C4 37°; C9-C10-O11-C12 80°; C10-O11-C12-C13 -158°   5.18

CS[C@@H]1c2nncnc2[C@H]1OC(C)C

conformer  shape                                                        relative energy (kJ/mol)
1          C1-S2-C3-C4 -69°; C9-C10-O11-C12 -78°; C10-O11-C12-C13 160°  0.00
2          C1-S2-C3-C4 -67°; C9-C10-O11-C12 178°; C10-O11-C12-C13 79°   0.82
3          C1-S2-C3-C4 38°; C9-C10-O11-C12 -79°; C10-O11-C12-C13 159°   2.08
4          C1-S2-C3-C4 -69°; C9-C10-O11-C12 40°; C10-O11-C12-C13 137°   5.21

C1C[C@@H]2C[C@@H]3CC[C@@H]3C[C@H]2O1

conformer  shape                    relative energy (kJ/mol)
1          differs in other angles  0.00
2          differs in other angles  17.92

Nc1ccc(/C=C/[C@@H]2C[C@@H]2[N+](=O)[O-])cc1

conformer  shape                                                                          relative energy (kJ/mol)
1          H16-N1-C2-C3 -157°; C4-C5-C6-C7 -168°; C6-C7-C8-C9 -151°; C9-C10-N11-O12 -16°  0.00
2          H16-N1-C2-C3 158°; C4-C5-C6-C7 -13°; C6-C7-C8-C9 -19°; C9-C10-N11-O12 173°     7.15
3          H16-N1-C2-C3 158°; C4-C5-C6-C7 -17°; C6-C7-C8-C9 124°; C9-C10-N11-O12 173°     10.48

Nc1ccc(/C=C/[C@@H]2C[C@H]2[N+](=O)[O-])cc1

conformer  shape                                                                       relative energy (kJ/mol)
1          H16-N1-C2-C3 26°; C4-C5-C6-C7 170°; C6-C7-C8-C9 -25°; C9-C10-N11-O12 -148°  0.00
2          H16-N1-C2-C3 -26°; C4-C5-C6-C7 7°; C6-C7-C8-C9 -22°; C9-C10-N11-O12 -149°   0.27
3          H16-N1-C2-C3 -158°; C4-C5-C6-C7 13°; C6-C7-C8-C9 100°; C9-C10-N11-O12 32°   2.56

Nc1ccc(/C=C\[C@@H]2C[C@H]2[N+](=O)[O-])cc1

conformer  shape                                                                       relative energy (kJ/mol)
1          H16-N1-C2-C3 -24°; C4-C5-C6-C7 -35°; C6-C7-C8-C9 -172°; C9-C10-N11-O12 26°  0.00
2          H16-N1-C2-C3 -157°; C4-C5-C6-C7 33°; C6-C7-C8-C9 122°; C9-C10-N11-O12 38°   0.33
3          H16-N1-C2-C3 156°; C4-C5-C6-C7 32°; C6-C7-C8-C9 123°; C9-C10-N11-O12 38°    1.54
4          H16-N1-C2-C3 -157°; C4-C5-C6-C7 87°; C6-C7-C8-C9 7°; C9-C10-N11-O12 -149°   16.57